Bond lengths and angles (computed, gas phase, atoms numbered as in the SMILES, hydrogens last):

N#Cc1ncc(C(N)=O)cn1:

bond	length (Å)
N1#C2	1.156
C2-C3	1.448
C3:N4	1.331
N4:C5	1.334
C5:C6	1.389
C6-C7	1.496
C7-N8	1.360
C7=O9	1.214
C6:C10	1.393
C10:N11	1.330
N11:C3	1.335
C5-H12	1.083
N8-H13	1.005
N8-H14	1.002
C10-H15	1.081

angle	value (degrees)
N1-C2-C3	179.7
C2-C3-N4	116.0
C2-C3-N11	116.1
N4-C3-N11	128.0
C3-N4-C5	115.4
N4-C5-C6	122.4
C5-C6-C7	124.9
C5-C6-C10	116.5
C7-C6-C10	118.6
C6-C7-N8	116.1
C6-C7-O9	120.8
N8-C7-O9	123.1
C6-C10-N11	122.4
C10-N11-C3	115.4

N#Cc1ncc(CN)cn1:

bond	length (Å)
N1#C2	1.156
C2-C3	1.449
C3:N4	1.330
N4:C5	1.335
C5:C6	1.388
C6-C7	1.503
C7-N8	1.459
C6:C9	1.394
C9:N10	1.332
N10:C3	1.334
C5-H11	1.084
C7-H12	1.091
C7-H13	1.095
N8-H14	1.012
N8-H15	1.010
C9-H16	1.082

angle	value (degrees)
N1-C2-C3	179.7
C2-C3-N4	116.1
C2-C3-N10	116.1
N4-C3-N10	127.8
C3-N4-C5	115.2
N4-C5-C6	123.0
C5-C6-C7	122.3
C5-C6-C9	115.9
C7-C6-C9	121.8
C6-C7-N8	110.4
C6-C9-N10	122.6
C9-N10-C3	115.5